Geometry, computed (isolated molecules, Å, at the energy minimum):

CC(C)c1nnc(CC(=O)NC#COC/C=N\O)n1C(C)C, C14H21N5O3:

Rotational constants (GHz): 0.335, 0.210, 0.143

43
C14H21N5O3
C 1.0576 -0.5320 3.6866
H -0.0700 -3.7832 4.5709
H -1.3516 -3.7412 -1.2642
H 0.7915 -0.7962 -3.0725
H 0.1106 -2.9268 -0.6896
C -0.9776 -2.8817 -0.7084
C -0.1525 1.4874 0.0669
H -1.0526 -1.5263 -2.3607
N 0.1485 -2.0978 5.3362
O 2.3293 3.1462 -1.4794
O 1.6204 0.7948 3.8414
O 0.2579 -2.9506 4.2255
H 3.8235 2.1768 0.1589
C 2.5682 1.6890 1.7075
H 0.5036 -0.1908 5.8175
C 1.0906 0.2456 -2.9677
H 1.9556 0.2962 -2.3090
C -1.4654 -1.5869 -1.3548
C -2.9918 -1.5678 -1.4458
H -3.3454 -2.4153 -2.0328
C 2.0937 1.2809 2.7350
H 0.3359 2.1237 -2.3495
N -1.1070 -0.3302 0.7387
C -0.9806 -0.4097 -0.5631
H -1.3346 -2.9415 0.3178
H -1.6682 0.1302 -3.4973
H -3.3553 -0.6513 -1.9097
H 1.3891 0.6163 -3.9472
C -1.2671 1.1267 -3.3265
C 0.5516 -0.9295 5.0296
C 0.5260 2.8167 0.0791
H 0.4753 3.1723 1.1063
C 1.9707 2.7544 -0.3860
N 2.8746 2.2142 0.4957
H -2.0518 1.7451 -2.8932
N -0.5820 0.8762 1.1402
H 0.2559 -0.4964 2.9486
H 0.0243 3.5284 -0.5737
H 1.8354 -1.2127 3.3408
N -0.3846 0.7268 -1.0477
H -0.9920 1.5476 -4.2925
C -0.0411 1.1059 -2.4255
H -3.4186 -1.6332 -0.4462

CC(C)c1nnc(CC2(O[C@@H]3CC[C@@H]3/C=N/O)CCCCC2)o1, C17H27N3O3:

Rotational constants (GHz): 0.311, 0.219, 0.174

50
C17H27N3O3
C -2.2123 0.2610 0.0911
C -1.0717 -1.8441 -0.7356
H -0.7410 -2.8304 -0.4125
H 1.7427 2.5410 -2.0892
C 1.1896 1.2430 -3.7509
H 2.7627 -1.4782 0.3518
H 0.3967 2.1007 -5.5642
H 0.0241 2.5700 -2.4969
O -0.2022 -0.1630 -2.3066
H 1.1914 3.3892 -3.5367
H 3.0365 -2.2155 2.6865
H -3.1219 -0.1255 -0.3783
H 2.2128 1.1783 -4.1205
C -2.0360 -1.7424 1.5800
H -1.6836 0.8530 -0.6550
H 2.1280 0.8759 -0.2482
H -1.9979 -1.9730 -1.2969
H -0.8104 1.2722 -4.5797
O -0.1205 -0.3505 0.9403
C 2.6918 -1.1875 2.5969
H 3.3925 -0.5190 3.0860
C -2.4149 -0.8841 2.7819
H 3.4101 3.2483 1.5886
C 0.2202 1.2322 -4.9316
H -3.2259 1.9418 0.9650
C 1.0302 2.5114 -2.9125
H -4.2362 -0.0830 1.9668
H 0.6644 -2.2501 1.2270
C 1.1999 -1.0363 2.9723
H -2.9367 -2.1867 1.1447
N 2.9835 1.4326 1.5255
C 2.3301 -0.8536 1.1317
H 0.3432 0.3350 -5.5360
C 2.4767 0.5732 0.7361
C -0.0033 -1.3133 -1.6127
C -2.5858 1.1215 1.2929
H 0.7637 -1.7365 3.6823
H 0.9831 -0.0137 3.2780
H -2.9283 -1.4994 3.5221
N 1.8516 -0.8953 -2.6260
C -1.3419 -0.9323 0.4834
H -1.6792 1.5638 1.7090
H -1.5055 -0.5064 3.2531
H -3.5266 0.9126 3.2273
H -1.3954 -2.5726 1.8855
N 1.1839 -1.7883 -1.7724
C -3.2871 0.2930 2.3622
C 1.0042 0.0340 -2.9064
C 0.8573 -1.2077 1.4836
O 2.9935 2.7045 0.9172

CC(C)c1nnc(N)c(CO)c1Sc1nc(C#N)co1, C12H13N5O2S:

Rotational constants (GHz): 0.418, 0.258, 0.195

33
C12H13N5O2S
H -2.2357 -1.3654 1.8529
H 1.6366 0.9420 -3.2246
N -1.0362 0.9547 -3.5682
C 0.8096 4.1274 1.8779
H -1.5399 -4.3846 1.3815
C -0.6886 -1.5499 -0.3962
C 0.3325 0.1701 -1.7406
N -1.8656 -0.7065 -2.2062
H -2.6373 -3.4189 0.3819
H -0.5877 -0.8651 2.2456
N -1.7539 -1.5541 -1.1858
H -1.9786 0.9515 -3.9229
C 1.6540 0.8176 1.2050
C 0.3884 -0.6692 -0.6514
C -0.8750 0.1346 -2.4790
O 2.2486 0.8959 2.4220
C 2.0157 2.1687 2.8422
H -0.6221 1.8694 -3.4696
S 1.8204 -0.7201 0.4095
H 2.4075 2.4593 3.7978
C 1.4080 1.1235 -2.1744
N 0.4190 5.2167 1.8789
N 1.0767 1.9116 0.8216
C -0.7285 -2.4863 0.7898
C -1.2206 -1.7248 2.0224
H 2.3165 0.9714 -1.5925
H 0.7964 2.6270 -1.1545
C -1.5998 -3.7081 0.5293
O 0.9578 2.4671 -2.0935
H -1.2758 -4.2423 -0.3622
H -1.2273 -2.3778 2.8948
H 0.2902 -2.8258 0.9855
C 1.2947 2.7906 1.8830

CC(C)c1nnc(N)cc1NCc1ccc(C(N)=O)cc1, C15H19N5O:

Rotational constants (GHz): 0.574, 0.143, 0.133

40
C15H19N5O
H 4.7274 0.4891 2.5146
H 3.9367 -1.9104 2.5807
C 1.2155 -0.6395 -1.0069
H 3.1721 0.2240 -3.4719
H 0.3303 -0.9424 -1.5470
N 2.3981 -0.2920 -3.0857
C -0.9587 -1.6168 0.5950
C 3.7599 0.7994 2.9016
H 2.2269 -2.3101 2.6712
C -1.9109 0.6693 0.0616
H -4.1445 -0.8062 -2.7189
C -3.5249 -0.4099 -1.9275
H -1.5237 -2.0442 1.4239
C -4.5078 1.7858 -2.4921
H 1.5241 -0.1109 -3.5480
C 1.2694 -0.6160 0.3695
H -2.6312 -2.2874 -1.4163
C 2.6717 -0.1700 2.4604
H -0.6559 -2.4496 -0.0502
N 0.1927 -0.9509 1.1606
C 2.4948 -0.1931 0.9597
C -2.6747 -1.2273 -1.1984
H -5.5555 3.5086 -2.4841
C 2.9775 -1.5794 2.9783
N 3.5304 0.1590 0.2260
H 3.0351 -1.5872 4.0668
C -1.8643 -0.6969 -0.1946
O -4.9200 1.4001 -3.5696
C 2.3645 -0.2417 -1.7044
N -4.8408 3.0092 -1.9853
C -2.7654 1.4911 -0.6649
H 3.8060 0.8278 3.9905
H -2.7584 2.5555 -0.4731
H 3.5655 1.8044 2.5323
C -3.5820 0.9568 -1.6598
H -4.7491 3.1896 -1.0038
H 1.7277 0.1694 2.9010
H -1.2584 1.0905 0.8135
N 3.4848 0.1498 -1.1115
H 0.4149 -1.1976 2.1068

CC(C)c1nnc(NC(=O)n2cnnn2)[nH]1, C7H10N8O:

Rotational constants (GHz): 1.598, 0.232, 0.212

26
C7H10N8O
H -2.3762 1.6251 -1.3237
H 1.8216 -0.7768 2.2428
N 1.0988 -0.7730 1.5371
H 0.0472 3.3673 -2.0092
C -0.2768 1.5757 -3.1482
C 0.0006 -4.0722 2.4836
C -1.8847 2.5855 -1.4899
C 0.3447 1.7675 -0.7453
N 1.3428 2.3053 -0.0966
N 1.7655 1.3986 0.8672
N 1.5887 -2.7833 3.2562
N 0.5994 -2.8732 2.3360
N 0.0807 0.5176 -0.2447
H -2.4137 3.0912 -2.2965
H -0.8008 2.0700 -3.9650
N 0.5860 -4.7160 3.4574
H 0.7681 1.4581 -3.4290
O -0.6059 -1.9894 0.6121
H -0.8208 -4.4057 1.8779
C 0.2958 -1.8422 1.4054
H -0.7126 0.5819 -3.0299
H -1.9853 3.1803 -0.5840
N 1.5709 -3.8817 3.9148
H -0.6117 -0.1644 -0.5070
C -0.4162 2.3917 -1.8640
C 0.9938 0.3619 0.7426